Electron affinities of radicals, calculated (gas phase, 298.15 K, from a machine-learned potential, ±2 kJ/mol)

radical	anion	electron affinity (kJ/mol)
[CH2]C(=O)OCC(O)CC(C)(C)C	[CH2-]C(=O)OCC(O)CC(C)(C)C	221.4
CC(=O)OCC([O])CC(C)(C)C	CC(=O)OCC([O-])CC(C)(C)C	235.2
COc1ccnc(C([NH])=O)n1	COc1ccnc(C([NH-])=O)n1	280.6
CCc1cnc([O])nc1	CCc1cnc([O-])nc1	295.8